Proton affinities, calculated (isolated molecules, 298.15 K, ±0.02 eV):

Sc1cccnc1CCl:

ion formed: atom; proton affinity (eV)
- Sc1ccc[nH+]c1CCl: N; 9.625
- [SH2+]c1cccnc1CCl: S; 7.957

Sc1ncccc1C1CC1:

- Sc1[nH+]cccc1C1CC1: N; 9.734
- [SH2+]c1ncccc1C1CC1: S; 8.288

Sc1ncccc1Cl:

- Sc1[nH+]cccc1Cl: N; 9.369
- [SH2+]c1ncccc1Cl: S; 8.001